Calculated positions (Å), relaxed molecules. Atoms in the order of the SMILES, hydrogens last

# C=C(C)[C@@H]1C(=O)N[C@H]1c1ccc(C)cc1

| atom | x (Å) | y (Å) | z (Å) |
| --- | --- | --- | --- |
| C1 | -0.130 | 2.470 | 3.438 |
| C2 | 0.352 | 1.728 | 2.440 |
| C3 | 1.615 | 0.927 | 2.557 |
| C4 | -0.331 | 1.632 | 1.113 |
| C5 | -1.732 | 2.248 | 0.959 |
| O6 | -2.222 | 3.335 | 1.114 |
| N7 | -2.258 | 1.043 | 0.576 |
| C8 | -1.035 | 0.266 | 0.783 |
| C9 | -0.533 | -0.511 | -0.395 |
| C10 | -0.705 | -0.041 | -1.697 |
| C11 | -0.186 | -0.747 | -2.774 |
| C12 | 0.519 | -1.937 | -2.586 |
| C13 | 1.053 | -2.711 | -3.757 |
| C14 | 0.687 | -2.401 | -1.283 |
| C15 | 0.164 | -1.701 | -0.202 |
| H16 | -1.025 | 3.063 | 3.320 |
| H17 | 0.385 | 2.512 | 4.388 |
| H18 | 2.044 | 1.011 | 3.553 |
| H19 | 2.353 | 1.270 | 1.829 |
| H20 | 1.432 | -0.128 | 2.345 |
| H21 | 0.335 | 1.927 | 0.301 |
| H22 | -3.212 | 0.754 | 0.444 |
| H23 | -1.088 | -0.374 | 1.667 |
| H24 | -1.252 | 0.877 | -1.864 |
| H25 | -0.328 | -0.368 | -3.778 |
| H26 | 1.929 | -3.292 | -3.477 |
| H27 | 1.330 | -2.045 | -4.572 |
| H28 | 0.302 | -3.404 | -4.139 |
| H29 | 1.231 | -3.322 | -1.112 |
| H30 | 0.302 | -2.081 | 0.803 |

Bonds of each atom but hydrogen, with their lengths:
C1: C2 1.334, H16 1.080, H17 1.081
C2: C1 1.334, C3 1.500, C4 1.496
C3: C2 1.500, H18 1.088, H19 1.092, H20 1.092
C4: C2 1.496, C5 1.538, C8 1.572, H21 1.091
C5: C4 1.538, O6 1.202, N7 1.369
O6: C5 1.202
N7: C5 1.369, C8 1.464, H22 1.006
C8: C4 1.572, N7 1.464, C9 1.498, H23 1.093
C9: C8 1.498, C10 1.395, C15 1.393
C10: C9 1.395, C11 1.388, H24 1.082
C11: C10 1.388, C12 1.396, H25 1.083
C12: C11 1.396, C13 1.502, C14 1.393
C13: C12 1.502, H26 1.088, H27 1.088, H28 1.091
C14: C12 1.393, C15 1.390, H29 1.083
C15: C9 1.393, C14 1.390, H30 1.083

Double bonds: C1=C2, C5=O6
Aromatic bonds: C9:C10, C9:C15, C10:C11, C11:C12, C12:C14, C14:C15

# C=C(/C=C\B(O)O)P(C)C

| atom | x (Å) | y (Å) | z (Å) |
| --- | --- | --- | --- |
| C1 | -0.510 | 0.321 | -1.850 |
| C2 | 0.114 | 0.783 | -0.754 |
| C3 | 1.571 | 0.605 | -0.562 |
| C4 | 2.214 | -0.559 | -0.369 |
| B5 | 1.600 | -1.990 | -0.213 |
| O6 | 0.278 | -2.303 | -0.326 |
| O7 | 2.472 | -2.990 | 0.095 |
| P8 | -0.682 | 1.826 | 0.517 |
| C9 | -2.458 | 1.552 | 0.162 |
| C10 | -0.483 | 0.724 | 1.974 |
| H11 | 0.046 | -0.192 | -2.624 |
| H12 | -1.568 | 0.469 | -2.013 |
| H13 | 2.137 | 1.533 | -0.541 |
| H14 | 3.290 | -0.491 | -0.241 |
| H15 | -0.248 | -1.544 | -0.593 |
| H16 | 2.020 | -3.833 | 0.183 |
| H17 | -3.031 | 1.980 | 0.984 |
| H18 | -2.746 | 2.073 | -0.749 |
| H19 | -2.706 | 0.495 | 0.072 |
| H20 | 0.573 | 0.645 | 2.231 |
| H21 | -1.006 | 1.169 | 2.820 |
| H22 | -0.879 | -0.275 | 1.792 |

Bonds of each atom but hydrogen, with their lengths:
C1: C2 1.343, H11 1.082, H12 1.081
C2: C1 1.343, C3 1.480, P8 1.827
C3: C2 1.480, C4 1.344, H13 1.087
C4: C3 1.344, B5 1.565, H14 1.086
B5: C4 1.565, O6 1.363, O7 1.362
O6: B5 1.363, H15 0.961
O7: B5 1.362, H16 0.961
P8: C2 1.827, C9 1.832, C10 1.838
C9: P8 1.832, H17 1.090, H18 1.088, H19 1.089
C10: P8 1.838, H20 1.090, H21 1.090, H22 1.090

Double bonds: C1=C2, C3=C4